Computed conformers of CCc1cccc(O)c1 (isolated molecules, atoms numbered as in the SMILES, hydrogens last, from a machine-learned potential, ±0.1 kcal/mol)

conformer,shape,ΔE (kcal/mol)
1,C1-C2-C3-C4 88°; C6-C7-O8-H18 1°,0.00
2,C1-C2-C3-C4 -89°; C6-C7-O8-H18 180°,0.06